# Geometry (calculated, isolated molecules, Å, at the energy minimum)

29
C9H16N2O2
C 0.1074 1.5730 -1.1350
H 3.7351 -1.2359 -0.6933
C -1.1574 0.5307 0.7585
H -1.2499 2.5874 0.1861
C 3.4641 -0.5762 0.1257
H -1.9874 0.7060 1.4414
H 1.2188 2.7463 0.2747
H -3.3063 -3.2209 0.0660
N 0.0679 0.5857 1.5314
H 2.2401 1.7800 -0.7813
H 3.9108 -0.9669 1.0415
C 1.9672 -0.5817 0.3108
O -3.6277 -0.5125 0.0529
C -1.1676 1.6169 -0.3078
H -2.0567 1.4750 -0.9193
H 3.8621 0.4223 -0.0381
C 1.3062 1.7770 -0.2186
H 0.0924 2.3463 -1.9029
H 0.1829 0.6115 -1.6508
N -1.3885 -0.7862 0.1702
H -1.7711 -3.0835 -0.8139
H -0.5831 -1.3786 0.0321
C 1.3557 0.7002 0.8751
H 0.0758 -0.1327 2.2405
O 1.3214 -1.5804 0.0627
H -3.3023 -2.6028 -1.5791
C -2.6394 -1.2139 -0.1148
H 2.0723 1.0368 1.6327
C -2.7425 -2.6230 -0.6473

Structure: CC(=O)N[C@@H]1CCC[C@H](C(C)=O)N1

19
C7H7NO4
H -0.9645 -0.9627 -3.1273
C 1.6820 0.1977 -0.4913
C 0.6083 -0.6825 1.3626
C -0.5815 0.3189 -1.5183
N 1.6961 -0.7477 0.5380
C -1.6691 0.5322 1.2127
H 0.2051 1.3435 1.6599
C -0.2423 -0.6163 -2.4032
H 0.7496 -1.0444 -2.4525
O 2.5810 0.3647 -1.2676
C 0.3246 0.8831 -0.4495
O -2.4015 1.3046 0.6601
H 0.4494 1.9530 -0.6043
C -0.1635 0.5673 0.9805
O 0.3411 -1.4616 2.2533
H 2.4296 -1.4305 0.6450
H -1.3599 -0.9028 2.4161
O -2.1056 -0.3515 2.1066
H -1.5790 0.7351 -1.5208

Structure: C=C[C@@H]1C(=O)NC(=O)[C@@H]1C(=O)O

19
C7H7NO4
H -1.7168 1.2554 2.1666
H 1.8700 -1.2318 -1.7631
O -0.3313 -1.4075 2.1579
C -0.6863 -0.3054 1.8502
O -2.0621 1.9932 0.4952
C 1.6014 -0.8683 -0.7793
H 3.5731 -0.8727 -0.0660
N -1.4061 0.9141 -1.4278
C -1.3643 1.1933 -0.0910
C -0.2771 0.3322 0.5269
C 2.5335 -0.6784 0.1504
O -1.4171 0.4662 2.6559
H -2.0215 1.3885 -2.0697
O -0.3889 -0.4698 -2.9568
H 0.5469 1.0145 0.7589
C 0.1323 -0.6484 -0.5681
H 2.2912 -0.3534 1.1533
H -0.3394 -1.6167 -0.3693
C -0.5375 -0.1050 -1.8241

Structure: C=C[C@@H]1C(=O)NC(=O)[C@H]1C(=O)O

24
C10H12OS
H -0.4819 -3.0813 -0.6703
H -2.2262 1.1666 -1.3506
C 1.3997 0.0402 2.5360
C -2.3674 -0.3666 -2.7716
C -0.7968 -0.3719 -0.8559
H -1.5012 -0.9523 -0.2595
H 0.9869 -3.2040 -1.7860
H -3.5954 -1.6960 -4.1357
H 1.8437 3.4636 2.8940
C 1.7970 1.3521 3.0839
C -3.0199 -1.0773 -3.4930
H -0.8683 1.0677 -2.4614
C 0.2425 -2.5873 -1.3047
H 1.7351 -0.7942 3.1379
O 2.4222 1.3885 4.1289
C 0.2061 -1.2697 -1.4959
S 0.0142 0.8404 0.2482
H 1.8292 2.5995 1.3362
H 0.9352 -0.7861 -2.1372
H 0.5314 -1.2888 1.1835
C 0.7024 -0.2455 1.4216
C 1.4340 2.6169 2.3523
C -1.5726 0.4705 -1.8782
H 0.3502 2.7151 2.2774

Structure: C#CC[C@@H](C=C)S/C=C\C(C)=O

26
C11H12N2S
C -0.6515 -0.2117 -0.2243
C -0.9235 -0.8873 -2.5530
C -0.8510 -0.4375 1.2465
H -2.5321 -3.6210 -3.1196
H -1.5062 -1.2984 1.3847
H 0.6150 1.2745 2.9016
C -1.1330 -1.1075 -1.1780
C 0.6454 1.9218 0.1843
C 0.0401 0.8896 -0.7253
N -0.2653 0.1688 -3.0291
H 1.0502 2.7239 -0.4336
H -1.3724 0.4227 1.6771
C -2.0397 -2.7631 -2.6874
C 1.2448 0.6052 2.3067
H 1.0774 -1.3741 1.4570
H 2.3545 2.2101 1.4463
H 0.2135 -1.1434 2.9642
C 0.4566 -0.6670 2.0128
C 1.7526 1.3721 1.0903
H 0.7287 1.8770 -2.5013
S -2.0220 -2.5733 -0.9556
C 0.1931 1.0166 -2.1158
H 2.0975 0.3456 2.9370
H 2.4161 0.7374 0.4976
N -1.4560 -1.8540 -3.3912
H -0.1327 2.3729 0.8082

Structure: c1nc2ncc3c(c2s1)CCCCC3

26
C9H16O
C -0.1404 3.6351 -0.1562
C -1.6454 3.7026 -0.1411
H 0.3370 3.3655 -1.0874
C 0.1650 -1.0672 -0.2580
H 0.4035 4.3491 0.4430
H 0.2568 0.2621 1.4223
H -1.9071 0.6832 0.2345
H -1.0208 1.2802 -1.1554
O -0.3657 -3.9168 1.1797
C -0.9374 2.5670 0.5358
C 1.3674 -1.9096 0.1475
C 1.3256 -3.3179 -0.4216
H 2.2825 -1.4171 -0.1876
H 1.1313 0.8356 0.0166
H -0.7511 -1.5666 0.0636
H 0.1250 -1.0002 -1.3501
H 1.1247 -3.3122 -1.4978
H -0.9241 2.5931 1.6182
C -0.9846 1.1884 -0.0652
H 2.2896 -3.8256 -0.3109
H -2.1090 4.4586 0.4735
C 0.3069 -4.2161 0.2229
C 0.2117 0.3341 0.3318
H 0.2080 -5.2187 -0.2320
H -2.1654 3.4833 -1.0622
H 1.4161 -1.9700 1.2361

Structure: O=CCCCCCC1CC1